## Deprotonation enthalpies (calculated, isolated molecules, 298.15 K, machine-learned potential, ±0.4 kcal/mol)

### NCNC([SiH3])C(=O)O

ion formed: atom, deprotonation enthalpy (kcal/mol)
- NCNC([SiH3])C(=O)[O-]: O, 334.8
- NCN[C-]([SiH3])C(=O)O: C, 349.6

### NNC(F)C(=O)O

- NNC(F)C(=O)[O-]: O, 334.4